Conformers of CC(=O)N/N=C/C=C\Cl (computed, isolated molecules, atoms numbered as in the SMILES, hydrogens last, from a machine-learned potential, ±0.1 kcal/mol)

conformer: shape, energy above the lowest (kcal/mol)
- 1: C1-C2-N4-N5 1°; C2-N4-N5-C6 180°; N5-C6-C7-C8 180°, 0.00
- 2: C1-C2-N4-N5 -179°; C2-N4-N5-C6 -1°; N5-C6-C7-C8 -180°, 2.31
- 3: C1-C2-N4-N5 -178°; C2-N4-N5-C6 180°; N5-C6-C7-C8 180°, 4.22